Calculated bond strengths of O=S(=O)(NCO)c1cccc(Br)c1 (gas phase, 298.15 K, machine-learned potential, ±0.02 eV)

bond: radicals formed; bond dissociation enthalpy (eV)
C-H: O=S(=O)(NCO)c1[c]c(Br)ccc1 + hydrogen atom ([H]); 5.019
C-H: O=S(=O)(NCO)c1[c]ccc(Br)c1 + hydrogen atom ([H]); 4.998
C-H: O=S(=O)(NCO)c1cc[c]c(Br)c1 + hydrogen atom ([H]); 4.964
C-H: O=S(=O)(NCO)c1c[c]cc(Br)c1 + hydrogen atom ([H]); 4.918
O-H: [O]CNS(=O)(=O)c1cccc(Br)c1 + hydrogen atom ([H]); 4.673
N-H: O=S(=O)([N]CO)c1cccc(Br)c1 + hydrogen atom ([H]); 4.567
C-H: O=S(=O)(N[CH]O)c1cccc(Br)c1 + hydrogen atom ([H]); 4.127
C-O: [CH2]NS(=O)(=O)c1cccc(Br)c1 + hydroxyl radical ([OH]); 4.124
C-N: [NH]S(=O)(=O)c1cccc(Br)c1 + [CH2]O; 4.002
C-S: O=[S](=O)NCO + Brc1c[c]ccc1; 3.731
C-Br: O=S(=O)(NCO)c1c[c]ccc1 + bromine atom ([Br]); 3.538
N-S: O=[S](=O)c1cccc(Br)c1 + [NH]CO; 3.299